**Calculated tautomers (isolated molecules, 298.15 K, from a machine-learned potential, ±0.02 eV)**

tautomer A: tautomer B | ΔH (A to B) (eV) | ΔG (A to B) (eV) | B at equilibrium (%)
- CC(=O)NCC(=O)OCOC(C)=O: C=C(O)OCOC(O)=CNC(C)=O | 2.035 | 2.124 | <1
- CC(=O)NCC(=O)OCOC(C)=O: C=C(O)NCC(=O)OCOC(C)=O | 1.068 | 1.122 | <1
- CC(=O)NCC(=O)OCOC(C)=O: C=C(O)NC=C(O)OCOC(=C)O | 3.216 | 3.252 | <1
- CC(=O)NCC(=O)OCOC(C)=O: C=C(O)NCC(=O)OCOC(=C)O | 2.202 | 2.274 | <1
- CC(=O)NCC(=O)OCS: CC(=O)NC=C(O)OCS | 0.966 | 0.985 | <1
- CC(=O)NCC(=O)OCS: CC(O)=NC=C(O)OCS | 1.425 | 1.441 | <1
- CC(=O)NCC(=O)OCS: C=C(O)NCC(=O)OCS | 1.105 | 1.168 | <1
- CC(=O)NCC(=O)OCS: CC(O)=NCC(=O)OCS | 0.654 | 0.695 | <1